Enthalpies of isomers, computed (gas phase, 298.15 K)

**C14H17N (±0.011 eV)**

isomer	relative enthalpy (eV)
C=C[C@@H]1C=CCC[C@@H]1c1ccc(N)cc1	0.024
C=C[C@@H]1C=CCC[C@H]1c1ccc(N)cc1	0.000

**C9H10O2 (±0.009 eV)**

isomer	relative enthalpy (eV)
C#CC/C=C/[C@@H](C=O)C(C)=O	0.000
C#CC/C=C\[C@@H](C=O)C(C)=O	0.041

**C16H12N2O4S (±0.04 eV)**

isomer	relative enthalpy (eV)
O=S(=O)(c1ccc2ccncc2c1)c1c(/C=N/O)oc2c1CC2	2.010
O=C(Cc1ccccc1S(=O)(=O)c1cnno1)c1ccccc1	0.228
CSc1cc([N+](=O)[O-])c(OC(=O)c2ccc3ccccc3c2)[nH]1	0.000

**C6H9ClO2 (±0.008 eV)**

isomer	relative enthalpy (eV)
COC(=O)[C@@H]1CC[C@H]1Cl	0.000
COC(=O)[C@@H]1CC[C@@H]1Cl	0.043

**C7H16O2Si2 (±0.009 eV)**

isomer	relative enthalpy (eV)
C[Si](C)(C)[C@@H](O)/C=C\C(=O)[SiH3]	0.093
C[Si](C)(C)[C@@H](O)/C=C/C(=O)[SiH3]	0.000

**C8H9FO2 (±0.009 eV)**

isomer	relative enthalpy (eV)
C=C/C=C(/CC(C)=O)C(=O)F	0.078
C=C/C=C(\CC(C)=O)C(=O)F	0.000

**C10H17OP (±0.01 eV)**

isomer	relative enthalpy (eV)
CP(C)[C@@H]1CC[C@H](C2CC2)C1=O	0.003
CP(C)[C@@H]1CC[C@@H](C2CC2)C1=O	0.000

**C10H16O (±0.009 eV)**

isomer	relative enthalpy (eV)
C=CC[C@@H]1CC[C@@H]1CC(C)=O	0.034
C=CC[C@@H]1CC[C@H]1CC(C)=O	0.000